Bond strengths (computed, gas phase, 298.15 K, from a machine-learned potential, ±0.4 kcal/mol)

**C=C=CCC(F)(F)F**

bond: radicals formed, bond dissociation enthalpy (kcal/mol)
C-F: C=C=CC[C](F)F + [F], 127.6
C-H: [CH]=C=CCC(F)(F)F + [H], 90.6
C-H: C=C=[C]CC(F)(F)F + [H], 90.2
C-H: C=C=C[CH]C(F)(F)F + [H], 89.7
C-C: [CH2]C=C=C + F[C](F)F, 87.9
C-C: [CH]=C=C + [CH2]C(F)(F)F, 82.1

**CN=NCN**

N-H: CN=NC[NH] + [H], 100.9
C-H: [CH2]N=NCN + [H], 88.7
C-N: [CH2]N=NC + [NH2], 76.4
C-H: CN=N[CH]N + [H], 72.4
C-N: [CH3] + [N]=NCN, 52.3
C-N: CN=[N] + [CH2]N, 49.3